**Computed acidities (isolated molecules, 298.15 K, ±0.6 kcal/mol)**

**N#CCNC(=O)c1cccc(N)c1**

| ion formed | atom | deprotonation enthalpy (kcal/mol) |
| --- | --- | --- |
| N#CC[N-]C(=O)c1cccc(N)c1 | N | 339.0 |
| N#CCNC(=O)c1cccc([NH-])c1 | N | 355.2 |
| N#C[CH-]NC(=O)c1cccc(N)c1 | C | 358.3 |

**CCc1cc2ccc(S(C)(=O)=O)cc2o1**

| ion formed | atom | deprotonation enthalpy (kcal/mol) |
| --- | --- | --- |
| [CH2-]S(=O)(=O)c1ccc2cc(CC)oc2c1 | C | 364.4 |

**CSC(OC(=O)c1nsnc1Cl)[Si](C)(C)CC=NO**

| ion formed | atom | deprotonation enthalpy (kcal/mol) |
| --- | --- | --- |
| CSC(OC(=O)c1nsnc1Cl)[Si](C)(C)CC=N[O-] | O | 346.3 |

**CC(=O)N(C)Cc1cccs1**

| ion formed | atom | deprotonation enthalpy (kcal/mol) |
| --- | --- | --- |
| [CH2-]C(=O)N(C)Cc1cccs1 | C | 371.0 |